**Bond strengths of O=C(NCS)OCC1CC1, calculated (isolated molecules, 298.15 K, from a machine-learned potential, ±0.5 kcal/mol)**

bond: radicals formed; bond dissociation enthalpy (kcal/mol)
C-H: O=C(NCS)OCC1[CH]C1 + hydrogen atom ([H]); 109.1
N-H: O=C([N]CS)OCC1CC1 + hydrogen atom ([H]); 108.3
C-H: O=C(NCS)OC[C]1CC1 + hydrogen atom ([H]); 107.4
C-N: O=[C]OCC1CC1 + [NH]CS; 101.6
C-O: O=[C]NCS + [O]CC1CC1; 100.7
C-C: [CH2]OC(=O)NCS + [CH]1CC1; 99.3
C-H: O=C(NCS)O[CH]C1CC1 + hydrogen atom ([H]); 96.9
C-H: O=C(N[CH]S)OCC1CC1 + hydrogen atom ([H]); 92.4
C-N: [NH]C(=O)OCC1CC1 + [CH2]S; 91.0
C-O: [O]C(=O)NCS + [CH2]C1CC1; 88.6
S-H: O=C(NC[S])OCC1CC1 + hydrogen atom ([H]); 88.4
C-S: [CH2]NC(=O)OCC1CC1 + sulfanyl radical ([SH]); 69.5